Conformers, calculated (isolated molecules, atoms numbered as in the SMILES, hydrogens last, ±0.1 kcal/mol)

**NCCC(=O)O/N=C/CCl**

conformer	shape	ΔE (kcal/mol)
1	H11-N1-C2-C3 -74°; N1-C2-C3-C4 65°; C2-C3-C4-O5 6°; C3-C4-O6-N7 -178°; C4-O6-N7-C8 -176°	0.00
2	H11-N1-C2-C3 169°; N1-C2-C3-C4 66°; C2-C3-C4-O5 4°; C3-C4-O6-N7 -180°; C4-O6-N7-C8 -178°	0.07
3	H11-N1-C2-C3 -61°; N1-C2-C3-C4 65°; C2-C3-C4-O5 3°; C3-C4-O6-N7 178°; C4-O6-N7-C8 175°	0.73
4	H11-N1-C2-C3 -57°; N1-C2-C3-C4 -65°; C2-C3-C4-O5 -1°; C3-C4-O6-N7 1°; C4-O6-N7-C8 177°	1.10

**NCCC(=O)O/N=C\CCl**

conformer	shape	ΔE (kcal/mol)
1	H11-N1-C2-C3 -75°; N1-C2-C3-C4 66°; C2-C3-C4-O5 3°; C3-C4-O6-N7 -2°; C4-O6-N7-C8 179°	0.00
2	H11-N1-C2-C3 -74°; N1-C2-C3-C4 65°; C2-C3-C4-O5 5°; C3-C4-O6-N7 -178°; C4-O6-N7-C8 -177°	0.44
3	H11-N1-C2-C3 58°; N1-C2-C3-C4 65°; C2-C3-C4-O5 3°; C3-C4-O6-N7 -2°; C4-O6-N7-C8 -180°	0.73
4	H11-N1-C2-C3 62°; N1-C2-C3-C4 -63°; C2-C3-C4-O5 -10°; C3-C4-O6-N7 179°; C4-O6-N7-C8 -180°	1.23

**N#CCC(=O)COC(F)(F)F**

conformer	shape	ΔE (kcal/mol)
1	C2-C3-C4-O5 -125°; C3-C4-C6-O7 29°; C4-C6-O7-C8 -171°; C6-O7-C8-F9 180°	0.00
2	C2-C3-C4-O5 -126°; C3-C4-C6-O7 30°; C4-C6-O7-C8 87°; C6-O7-C8-F9 64°	0.04
3	C2-C3-C4-O5 2°; C3-C4-C6-O7 -6°; C4-C6-O7-C8 172°; C6-O7-C8-F9 59°	0.30
4	C2-C3-C4-O5 -157°; C3-C4-C6-O7 174°; C4-C6-O7-C8 -94°; C6-O7-C8-F9 51°	1.09
5	C2-C3-C4-O5 -161°; C3-C4-C6-O7 174°; C4-C6-O7-C8 -176°; C6-O7-C8-F9 -179°	1.28

**O=C(Cc1ccco1)SCc1ccccc1**

conformer	shape	ΔE (kcal/mol)
1	O1-C2-C3-C4 87°; C2-C3-C4-C5 -10°; O1-C2-S9-C10 -14°; C2-S9-C10-C11 -72°; S9-C10-C11-C12 -68°	0.00
2	O1-C2-C3-C4 81°; C2-C3-C4-C5 -42°; O1-C2-S9-C10 -7°; C2-S9-C10-C11 -87°; S9-C10-C11-C12 93°	0.39
3	O1-C2-C3-C4 -86°; C2-C3-C4-C5 91°; O1-C2-S9-C10 0°; C2-S9-C10-C11 -92°; S9-C10-C11-C12 88°	0.47
4	O1-C2-C3-C4 83°; C2-C3-C4-C5 -67°; O1-C2-S9-C10 -2°; C2-S9-C10-C11 -178°; S9-C10-C11-C12 85°	1.38
5	O1-C2-C3-C4 -88°; C2-C3-C4-C5 65°; O1-C2-S9-C10 2°; C2-S9-C10-C11 176°; S9-C10-C11-C12 -88°	1.38

**CC(C)C[P@](C)[C@@H]1CCCc2ccccc21**

conformer	shape	ΔE (kcal/mol)
1	C1-C2-C4-P5 168°; C2-C4-P5-C6 -82°; C4-P5-C7-C8 -157°	0.00
2	C1-C2-C4-P5 173°; C2-C4-P5-C6 -74°; C4-P5-C7-C8 -75°	0.10
3	C1-C2-C4-P5 61°; C2-C4-P5-C6 177°; C4-P5-C7-C8 55°	0.11
4	C1-C2-C4-P5 167°; C2-C4-P5-C6 -86°; C4-P5-C7-C8 61°	0.29
5	C1-C2-C4-P5 62°; C2-C4-P5-C6 -102°; C4-P5-C7-C8 60°	0.37

**C=C/C=C/[C@H](O)CC(=O)O**

conformer	shape	ΔE (kcal/mol)
1	C1-C2-C3-C4 -180°; C3-C4-C5-O6 2°; C4-C5-O6-H17 176°; C4-C5-C7-C8 -177°; C5-C7-C8-O9 -11°; hydrogen bond O6-H···O9 2.09 Å	0.00
2	C1-C2-C3-C4 179°; C3-C4-C5-O6 -128°; C4-C5-O6-H17 55°; C4-C5-C7-C8 -71°; C5-C7-C8-O9 -27°	1.88
3	C1-C2-C3-C4 180°; C3-C4-C5-O6 -123°; C4-C5-O6-H17 65°; C4-C5-C7-C8 -172°; C5-C7-C8-O9 34°	2.11
4	C1-C2-C3-C4 -180°; C3-C4-C5-O6 12°; C4-C5-O6-H17 58°; C4-C5-C7-C8 -66°; C5-C7-C8-O9 -8°	2.13
5	C1-C2-C3-C4 179°; C3-C4-C5-O6 -117°; C4-C5-O6-H17 45°; C4-C5-C7-C8 55°; C5-C7-C8-O9 -135°; hydrogen bond O10-H···O6 1.83 Å	2.64